Geometry (calculated, gas phase, Å, at the energy minimum)

30
C10H15NO4
H 0.5685 3.3601 -0.2303
H -1.5990 -1.2013 -1.5257
C 1.0015 -0.1463 1.6313
C 0.3686 2.4432 0.3243
C -1.0704 -0.3781 0.4105
O -0.1956 -3.0456 0.5666
H 0.1279 -0.6341 3.4777
H 0.2820 2.1525 -2.4099
O -2.2293 -1.1317 2.4218
H 2.5512 0.4472 -1.4557
H -1.1074 -4.5615 -0.8661
H -1.0815 1.2920 -1.7073
C 0.4278 -0.0873 0.2179
C -0.0003 1.2626 -1.8470
H -1.6504 0.5348 0.2627
C -1.2317 -0.7245 1.8814
N -0.0316 -0.4561 2.4991
H 2.8491 1.2559 0.0839
H 0.2451 0.3911 -2.4571
C -1.6799 -1.4566 -0.4693
C -1.0463 -2.8019 -0.2502
H -0.6923 2.4412 0.5807
H -2.7428 -1.5610 -0.2470
C 0.7589 1.2311 -0.5202
O 2.1409 0.0354 1.9809
O -1.5480 -3.7300 -1.0827
H 2.4842 2.2087 -1.3649
H 0.9459 2.4797 1.2486
C 2.2558 1.2882 -0.8260
H 0.8993 -0.9075 -0.3283

Structure: CC(C)(C)[C@H]1C(=O)NC(=O)[C@@H]1CC(=O)O

36
C11H21NO2Si
C -0.8858 2.4441 -0.6018
C -1.3878 -1.2858 0.3878
C 0.8376 0.1888 0.9105
H 0.8366 0.0912 -2.4095
H 1.3691 1.7278 -2.7924
H 3.1783 -1.9536 0.0122
N 2.3191 -1.4930 0.2640
O 3.2683 0.3328 1.2707
H -1.0701 -1.8727 -1.6720
C 1.0735 -2.0598 0.0684
C 0.0844 -1.1712 0.8157
H -3.2616 -0.3641 0.9366
O 0.8786 -3.0845 -0.5377
H 2.4480 0.6306 -1.9380
H -2.6461 -1.1456 -1.3538
C -1.8960 -2.6831 0.7607
C -1.5834 -1.0908 -1.1140
C 1.4065 0.9416 -2.0362
H 0.6506 0.6854 1.8644
H -1.3537 -3.4577 0.2248
H -2.0951 -0.4494 2.2564
H 2.9397 2.5757 0.3415
H 0.1182 -1.5797 1.8353
Si 0.7734 1.6007 -0.4069
H -1.7898 -2.8602 1.8325
H 1.9183 3.7646 -0.4875
C 1.9195 2.9312 0.2180
H 1.5813 3.3150 1.1820
H -1.9017 0.7552 0.9827
H -1.6814 1.8412 -1.0312
C 2.2857 -0.2551 0.8864
H -0.7225 3.2999 -1.2618
C -2.2039 -0.2690 1.1849
H -1.2191 -0.1271 -1.4594
H -1.2336 2.8398 0.3537
H -2.9553 -2.7631 0.5129

Structure: CC(C)(C)[C@H]1C(=O)NC(=O)[C@H]1[Si](C)(C)C